Conformers (computed, isolated molecules, atoms numbered as in the SMILES, hydrogens last, machine-learned potential, ±0.1 kcal/mol)

CO[C@@]1(NS(=O)(=O)c2cnc[nH]2)C[C@@H](NN)C1:

conformer	shape	relative energy (kcal/mol)
1	C1-O2-C3-N4 67°; O2-C3-N4-S5 57°; C3-N4-S5-O6 41°; N4-S5-C8-C9 -96°; C13-C14-N15-N16 -64°	0.00
2	C1-O2-C3-N4 167°; O2-C3-N4-S5 -62°; C3-N4-S5-O6 -157°; N4-S5-C8-C9 128°; C13-C14-N15-N16 178°; hydrogen bond N12-H···O2 1.97 Å	2.37
3	C1-O2-C3-N4 -69°; O2-C3-N4-S5 105°; C3-N4-S5-O6 -164°; N4-S5-C8-C9 -102°; C13-C14-N15-N16 177°	2.78
4	C1-O2-C3-N4 63°; O2-C3-N4-S5 -103°; C3-N4-S5-O6 155°; N4-S5-C8-C9 100°; C13-C14-N15-N16 -68°	3.31
5	C1-O2-C3-N4 -59°; O2-C3-N4-S5 -72°; C3-N4-S5-O6 26°; N4-S5-C8-C9 -53°; C13-C14-N15-N16 179°	3.71

COC1(Nc2c(Cl)ccc3ccncc23)CCCCC1:

conformer	shape	relative energy (kcal/mol)
1	C1-O2-C3-N4 -77°; O2-C3-N4-C5 103°; C3-N4-C5-C6 -112°; O2 on C3 axial; N4 on C3 equatorial	0.00
2	C1-O2-C3-N4 -79°; O2-C3-N4-C5 20°; C3-N4-C5-C6 115°; O2 on C3 axial; N4 on C3 equatorial	0.61
3	C1-O2-C3-N4 -67°; O2-C3-N4-C5 164°; C3-N4-C5-C6 -91°; O2 on C3 axial; N4 on C3 equatorial	1.05
4	C1-O2-C3-N4 -59°; O2-C3-N4-C5 -103°; C3-N4-C5-C6 -121°	1.77
5	C1-O2-C3-N4 -79°; O2-C3-N4-C5 111°; C3-N4-C5-C6 77°; O2 on C3 axial; N4 on C3 equatorial	2.29